**Conformers (computed, isolated molecules, atoms numbered as in the SMILES, hydrogens last, ±0.4 kJ/mol)**

**C1CC[C@@H]2CCSC[C@]23CCCC[C@H]3SC1**

conformer: shape, ΔE (kJ/mol)
1: C3 on C4 equatorial; C10 on C9 axial; C14 on C9 equatorial; C8 on C9 axial; C4 on C9 equatorial; S15 on C14 equatorial, 0.00
2: C3 on C4 equatorial; C10 on C9 axial; C14 on C9 equatorial; C8 on C9 axial; C4 on C9 equatorial; S15 on C14 equatorial, 4.87
3: differs in other angles, 23.47
4: differs in other angles, 28.65

**c1ccc([C@@H](c2ccncc2)C2CCC2)cc1**

1: C3-C4-C5-C6 75°; C4-C5-C6-C7 46°; C4-C5-C12-C13 63°, 0.00
2: C3-C4-C5-C6 -48°; C4-C5-C6-C7 101°; C4-C5-C12-C13 171°, 0.00
3: C3-C4-C5-C6 -53°; C4-C5-C6-C7 104°; C4-C5-C12-C13 70°, 3.22
4: C3-C4-C5-C6 79°; C4-C5-C6-C7 43°; C4-C5-C12-C13 170°, 5.60

**CN(C)CC=C=Cc1ccc([N+](=O)[O-])cc1**

1: C1-N2-C4-C5 170°; N2-C4-C5-C6 128°; C6-C7-C8-C9 176°; C10-C11-N12-O13 179°, 0.00
2: C1-N2-C4-C5 169°; N2-C4-C5-C6 123°; C6-C7-C8-C9 -3°; C10-C11-N12-O13 -1°, 0.68
3: C1-N2-C4-C5 -68°; N2-C4-C5-C6 129°; C6-C7-C8-C9 2°; C10-C11-N12-O13 -179°, 0.71
4: C1-N2-C4-C5 -62°; N2-C4-C5-C6 118°; C6-C7-C8-C9 177°; C10-C11-N12-O13 -2°, 3.10

**O=C(Nc1ccccc1)Nc1ccccc1**

1: O1-C2-N3-C4 -2°; C2-N3-C4-C5 171°; O1-C2-N10-C11 -176°; C2-N10-C11-C12 125°, 0.00
2: O1-C2-N3-C4 -1°; C2-N3-C4-C5 -6°; O1-C2-N10-C11 -1°; C2-N10-C11-C12 176°, 2.95
3: O1-C2-N3-C4 -151°; C2-N3-C4-C5 23°; O1-C2-N10-C11 -149°; C2-N10-C11-C12 -160°, 11.04

**C#CC[C@@H]1N[C@@H]1C#C**

1: C2-C3-C4-N5 160°, 0.00
2: C2-C3-C4-N5 -77°, 0.27
3: C2-C3-C4-N5 -87°, 0.92

**CC(C)(C)C/C=C/C(=O)CC=O**

1: C1-C2-C5-C6 179°; C2-C5-C6-C7 113°; C6-C7-C8-O9 174°; C7-C8-C10-C11 78°; C8-C10-C11-O12 -110°, 0.00
2: C1-C2-C5-C6 61°; C2-C5-C6-C7 117°; C6-C7-C8-O9 -173°; C7-C8-C10-C11 -81°; C8-C10-C11-O12 115°, 2.58
3: C1-C2-C5-C6 -59°; C2-C5-C6-C7 -114°; C6-C7-C8-O9 -180°; C7-C8-C10-C11 -179°; C8-C10-C11-O12 128°, 5.72
4: C1-C2-C5-C6 180°; C2-C5-C6-C7 112°; C6-C7-C8-O9 178°; C7-C8-C10-C11 74°; C8-C10-C11-O12 -11°, 5.79